Bond lengths and angles, computed (gas phase, atoms numbered as in the SMILES, hydrogens last)

N#Cc1ccc(/C=C\C=C\C(F)(F)F)cc1:

| bond | length (Å) |
| --- | --- |
| N1#C2 | 1.158 |
| C2-C3 | 1.434 |
| C3:C4 | 1.395 |
| C4:C5 | 1.387 |
| C5:C6 | 1.399 |
| C6-C7 | 1.469 |
| C7=C8 | 1.346 |
| C8-C9 | 1.451 |
| C9=C10 | 1.337 |
| C10-C11 | 1.489 |
| C11-F12 | 1.340 |
| C11-F13 | 1.341 |
| C11-F14 | 1.335 |
| C6:C15 | 1.400 |
| C15:C16 | 1.385 |
| C16:C3 | 1.396 |

| angle | value (degrees) |
| --- | --- |
| N1-C2-C3 | 179.9 |
| C2-C3-C4 | 120.0 |
| C2-C3-C16 | 119.9 |
| C4-C3-C16 | 120.1 |
| C3-C4-C5 | 119.8 |
| C4-C5-C6 | 120.8 |
| C5-C6-C7 | 122.5 |
| C5-C6-C15 | 118.6 |
| C7-C6-C15 | 118.9 |
| C6-C7-C8 | 127.2 |
| C7-C8-C9 | 126.1 |
| C8-C9-C10 | 122.3 |
| C9-C10-C11 | 122.9 |
| C10-C11-F12 | 111.3 |

O=C(Nc1ncon1)[C@@]12CCNC[C@@H]1C[C@H]([C@@H](O)[C@@H]1CCON1)C2:

| bond | length (Å) |
| --- | --- |
| O1=C2 | 1.208 |
| C2-N3 | 1.387 |
| N3-C4 | 1.374 |
| C4:N5 | 1.380 |
| N5:C6 | 1.290 |
| C6:O7 | 1.323 |
| O7:N8 | 1.417 |
| C2-C9 | 1.521 |
| C9-C10 | 1.540 |
| C10-C11 | 1.519 |
| C11-N12 | 1.458 |
| N12-C13 | 1.461 |
| C13-C14 | 1.522 |
| C14-C15 | 1.525 |
| C15-C16 | 1.535 |
| C16-C17 | 1.522 |
| C17-O18 | 1.420 |
| C17-C19 | 1.529 |
| C19-C20 | 1.543 |
| C20-C21 | 1.530 |
| C21-O22 | 1.432 |
| O22-N23 | 1.432 |
| C16-C24 | 1.552 |
| N8:C4 | 1.308 |
| C14-C9 | 1.540 |
| N23-C19 | 1.475 |
| C24-C9 | 1.548 |

| angle | value (degrees) |
| --- | --- |
| O1-C2-N3 | 121.6 |
| O1-C2-C9 | 124.8 |
| N3-C2-C9 | 113.6 |
| C2-N3-C4 | 126.4 |
| N3-C4-N5 | 117.9 |
| N3-C4-N8 | 126.4 |
| N5-C4-N8 | 115.7 |
| C4-N5-C6 | 101.1 |
| N5-C6-O7 | 114.9 |
| C6-O7-N8 | 106.5 |
| O7-N8-C4 | 101.9 |
| C2-C9-C10 | 111.0 |
| C2-C9-C14 | 110.7 |
| C2-C9-C24 | 111.0 |

O=C(Nc1ncon1)[C@@]12CCNC[C@@H]1C[C@H]([C@H](O)[C@@H]1CCON1)C2:

| bond | length (Å) |
| --- | --- |
| O1=C2 | 1.209 |
| C2-N3 | 1.384 |
| N3-C4 | 1.374 |
| C4:N5 | 1.379 |
| N5:C6 | 1.290 |
| C6:O7 | 1.323 |
| O7:N8 | 1.417 |
| C2-C9 | 1.532 |
| C9-C10 | 1.538 |
| C10-C11 | 1.520 |
| C11-N12 | 1.457 |
| N12-C13 | 1.459 |
| C13-C14 | 1.524 |
| C14-C15 | 1.536 |
| C15-C16 | 1.551 |
| C16-C17 | 1.519 |
| C17-O18 | 1.423 |
| C17-C19 | 1.515 |
| C19-C20 | 1.531 |
| C20-C21 | 1.536 |
| C21-O22 | 1.438 |
| O22-N23 | 1.423 |
| C16-C24 | 1.536 |
| N8:C4 | 1.308 |
| C14-C9 | 1.550 |
| N23-C19 | 1.467 |
| C24-C9 | 1.529 |

| angle | value (degrees) |
| --- | --- |
| O1-C2-N3 | 121.6 |
| O1-C2-C9 | 124.3 |
| N3-C2-C9 | 114.0 |
| C2-N3-C4 | 126.5 |
| N3-C4-N5 | 117.9 |
| N3-C4-N8 | 126.5 |
| N5-C4-N8 | 115.7 |
| C4-N5-C6 | 101.1 |
| N5-C6-O7 | 114.9 |
| C6-O7-N8 | 106.5 |
| O7-N8-C4 | 101.9 |
| C2-C9-C10 | 108.9 |
| C2-C9-C14 | 110.1 |
| C2-C9-C24 | 107.9 |

O=C(Nc1ncon1)[C@@]12CCNC[C@H]1C[C@@H]([C@@H](O)[C@H]1CCON1)C2:

| bond | length (Å) |
| --- | --- |
| O1=C2 | 1.219 |
| C2-N3 | 1.367 |
| N3-C4 | 1.374 |
| C4:N5 | 1.380 |
| N5:C6 | 1.290 |
| C6:O7 | 1.324 |
| O7:N8 | 1.414 |
| C2-C9 | 1.539 |
| C9-C10 | 1.547 |
| C10-C11 | 1.536 |
| C11-N12 | 1.466 |
| N12-C13 | 1.478 |
| C13-C14 | 1.520 |
| C14-C15 | 1.518 |
| C15-C16 | 1.542 |
| C16-C17 | 1.527 |
| C17-O18 | 1.414 |
| C17-C19 | 1.528 |
| C19-C20 | 1.544 |
| C20-C21 | 1.527 |
| C21-O22 | 1.430 |
| O22-N23 | 1.429 |
| C16-C24 | 1.559 |
| N8:C4 | 1.309 |
| C14-C9 | 1.545 |
| N23-C19 | 1.467 |
| C24-C9 | 1.541 |

| angle | value (degrees) |
| --- | --- |
| O1-C2-N3 | 121.6 |
| O1-C2-C9 | 122.9 |
| N3-C2-C9 | 115.5 |
| C2-N3-C4 | 125.6 |
| N3-C4-N5 | 118.0 |
| N3-C4-N8 | 126.5 |
| N5-C4-N8 | 115.5 |
| C4-N5-C6 | 101.1 |
| N5-C6-O7 | 114.9 |
| C6-O7-N8 | 106.4 |
| O7-N8-C4 | 102.1 |
| C2-C9-C10 | 111.9 |
| C2-C9-C14 | 110.8 |
| C2-C9-C24 | 108.0 |

C=CCC1COOC1:

| bond | length (Å) |
| --- | --- |
| C1=C2 | 1.333 |
| C2-C3 | 1.499 |
| C3-C4 | 1.519 |
| C4-C5 | 1.535 |
| C5-O6 | 1.419 |
| O6-O7 | 1.456 |
| O7-C8 | 1.422 |
| C8-C4 | 1.536 |

| angle | value (degrees) |
| --- | --- |
| C1-C2-C3 | 126.2 |
| C2-C3-C4 | 115.3 |
| C3-C4-C5 | 112.0 |
| C3-C4-C8 | 113.7 |
| C5-C4-C8 | 100.4 |
| C4-C5-O6 | 105.6 |
| C5-O6-O7 | 101.4 |
| O6-O7-C8 | 101.6 |
| O7-C8-C4 | 105.1 |

CN(CC(C)(C)C)N=O:

| bond | length (Å) |
| --- | --- |
| C1-N2 | 1.449 |
| N2-C3 | 1.450 |
| C3-C4 | 1.535 |
| C4-C5 | 1.526 |
| C4-C6 | 1.527 |
| C4-C7 | 1.525 |
| N2-N8 | 1.325 |
| N8=O9 | 1.227 |

| angle | value (degrees) |
| --- | --- |
| C1-N2-C3 | 123.9 |
| C1-N2-N8 | 119.6 |
| C3-N2-N8 | 116.4 |
| N2-C3-C4 | 115.4 |
| C3-C4-C5 | 111.2 |
| C3-C4-C6 | 106.8 |
| C3-C4-C7 | 109.9 |
| C5-C4-C6 | 109.4 |
| C5-C4-C7 | 109.7 |
| C6-C4-C7 | 109.8 |
| N2-N8-O9 | 114.3 |